## Calculated bonds broken and formed (isolated molecules, 298.15 K, bond dissociation enthalpies in kJ/mol, ±3 kJ/mol)

CS(=O)COC(=S)Cc1ccc(C(F)(F)F)cc1 + C (methane) -> COC(=S)Cc1ccc(C(F)(F)F)cc1 + CS(C)=O (dimethyl sulfoxide): ΔH 5.2 kJ/mol
  broken: O-C in CS(=O)COC(=S)Cc1ccc(C(F)(F)F)cc1 258.2, C-H in C (methane) 438.0
  formed: O-C in COC(=S)Cc1ccc(C(F)(F)F)cc1 266.5, C-H in CS(C)=O (dimethyl sulfoxide) 424.5

CSCOC(=S)CB(O)O + N (ammonia) -> CSN + COC(=S)CB(O)O: ΔH 53.3 kJ/mol
  broken: S-C in CSCOC(=S)CB(O)O 303.2, N-H in N (ammonia) 448.6
  formed: S-N in CSN 280.9, C-H in COC(=S)CB(O)O 417.6